**Calculated vibrations (isolated molecules, harmonic)**

**C/N=C/CN, C3H8N2**

Frequencies (harmonic, cm-1): 97, 174, 208, 209, 290, 403, 682, 802, 902, 958, 979, 1068, 1139, 1143, 1181, 1193, 1377, 1386, 1397, 1444, 1478, 1491, 1509, 1679, 1736, 2987, 2996, 3033, 3066, 3094, 3118, 3502, 3573
Zero-point energy: 71.9 kcal/mol
Entropy at 298.15 K (vibrations below 60 cm^-1 counted as 60): 326.8 J/(mol K)
Rotational constants (GHz): 14.873, 2.700, 2.379

**C/N=C/SC, C3H7NS**

Frequencies (harmonic, cm-1): 145, 150, 187, 203, 285, 352, 483, 735, 858, 922, 982, 991, 1040, 1136, 1157, 1341, 1361, 1444, 1464, 1480, 1490, 1509, 1666, 2998, 3034, 3064, 3092, 3114, 3164, 3165
Zero-point energy: 61.5 kcal/mol
Entropy at 298.15 K (vibrations below 60 cm^-1 counted as 60): 334.8 J/(mol K)
Rotational constants (GHz): 10.098, 2.224, 1.865

**C/N=C\SC, C3H7NS**

Frequencies (harmonic, cm-1): 62, 101, 119, 188, 268, 467, 557, 744, 800, 860, 980, 994, 999, 1112, 1161, 1339, 1365, 1433, 1482, 1490, 1491, 1511, 1662, 3005, 3058, 3067, 3115, 3141, 3152, 3158
Zero-point energy: 61.3 kcal/mol
Entropy at 298.15 K (vibrations below 60 cm^-1 counted as 60): 346.6 J/(mol K)
Rotational constants (GHz): 11.873, 2.279, 1.959

**C/N=C/c1ccc(Cl)cc1, C8H8ClN**

Frequencies (harmonic, cm-1): 62, 117, 125, 190, 210, 289, 308, 370, 418, 428, 515, 515, 640, 717, 723, 838, 851, 872, 956, 980, 998, 1033, 1036, 1117, 1120, 1140, 1158, 1188, 1249, 1311, 1326, 1395, 1435, 1444, 1488, 1508, 1530, 1618, 1644, 1708, 2995, 3001, 3092, 3114, 3177, 3203, 3214, 3216
Zero-point energy: 88.0 kcal/mol
Entropy at 298.15 K (vibrations below 60 cm^-1 counted as 60): 398.8 J/(mol K)
Rotational constants (GHz): 4.906, 0.467, 0.427